Bonds broken and formed, computed (gas phase, 298.15 K, bond dissociation enthalpies in kJ/mol, machine-learned potential, ±2 kJ/mol)

OCc1ccc2cc(O)oc2c1 + hydrogen sulfide (S) → Oc1cc2ccc(S)cc2o1 + methanol (CO): ΔH 29.2 kJ/mol
  broken: C-C in OCc1ccc2cc(O)oc2c1 416.8, S-H in hydrogen sulfide (S) 380.5
  formed: C-S in Oc1cc2ccc(S)cc2o1 366.5, C-H in methanol (CO) 401.6

COc1cc(N)c(C(C)C)n1C#N + chloromethane (CCl) → methane (C) + COc1cc(N)c(C(C)(C)Cl)n1C#N: ΔH -23.3 kJ/mol
  broken: H-C in COc1cc(N)c(C(C)C)n1C#N 352.0, C-Cl in chloromethane (CCl) 349.7
  formed: H-C in methane (C) 438.0, C-Cl in COc1cc(N)c(C(C)(C)Cl)n1C#N 287.0

CC(=O)Oc1c[nH]c(C(=O)O)n1 + methane (C) → CC(=O)Oc1c[nH]c(C(C)=O)n1 + water (O): ΔH 31.6 kJ/mol
  broken: C-O in CC(=O)Oc1c[nH]c(C(=O)O)n1 469.0, C-H in methane (C) 438.0
  formed: C-C in CC(=O)Oc1c[nH]c(C(C)=O)n1 379.0, O-H in water (O) 496.4